## Calculated conformers (isolated molecules, atoms numbered as in the SMILES, hydrogens last, machine-learned potential, ±0.004 eV)

### C[Si](C)(COC(=O)c1ccccc1)[C@H]1CCC[C@H]1Cl

| conformer | shape | ΔE (eV) |
| --- | --- | --- |
| 1 | C1-Si2-C4-O5 19°; Si2-C4-O5-C6 66°; C4-O5-C6-O7 0°; O5-C6-C8-C9 0°; C1-Si2-C14-C15 89° | 0.000 |
| 2 | C1-Si2-C4-O5 -57°; Si2-C4-O5-C6 -97°; C4-O5-C6-O7 0°; O5-C6-C8-C9 2°; C1-Si2-C14-C15 -166° | 0.033 |
| 3 | C1-Si2-C4-O5 -106°; Si2-C4-O5-C6 71°; C4-O5-C6-O7 1°; O5-C6-C8-C9 1°; C1-Si2-C14-C15 -167° | 0.057 |
| 4 | C1-Si2-C4-O5 -168°; Si2-C4-O5-C6 -89°; C4-O5-C6-O7 -1°; O5-C6-C8-C9 4°; C1-Si2-C14-C15 -41° | 0.064 |

### N[C@H]1CCC[C@@H]2c3nc(C(=O)N[C@@H]4CCCN4)ccc3[C@H]12

| conformer | shape | ΔE (eV) |
| --- | --- | --- |
| 1 | H22-N1-C2-C3 62°; N8-C9-C10-O11 -178°; C9-C10-N12-C13 179°; C10-N12-C13-C14 177° | 0.000 |
| 2 | H22-N1-C2-C3 177°; N8-C9-C10-O11 -178°; C9-C10-N12-C13 179°; C10-N12-C13-C14 177° | 0.016 |
| 3 | H22-N1-C2-C3 -66°; N8-C9-C10-O11 -179°; C9-C10-N12-C13 178°; C10-N12-C13-C14 177° | 0.019 |
| 4 | H22-N1-C2-C3 -66°; N8-C9-C10-O11 179°; C9-C10-N12-C13 -179°; C10-N12-C13-C14 -83° | 0.107 |

### C#Cc1ccncc1CC

| conformer | shape | ΔE (eV) |
| --- | --- | --- |
| 1 | C7-C8-C9-C10 -98° | 0.000 |
| 2 | C7-C8-C9-C10 0° | 0.042 |

### c1cnc2cc(Nc3n[nH]c4c3ccc3ccccc34)ccc2c1

| conformer | shape | ΔE (eV) |
| --- | --- | --- |
| 1 | C5-C6-N7-C8 3°; C6-N7-C8-N9 128° | 0.000 |
| 2 | C5-C6-N7-C8 0°; C6-N7-C8-N9 0° | 0.028 |
| 3 | C5-C6-N7-C8 -176°; C6-N7-C8-N9 -130° | 0.030 |
| 4 | C5-C6-N7-C8 -179°; C6-N7-C8-N9 0° | 0.034 |

### c1ccc(Oc2cccc3ccccc23)cc1 (1-phenoxynaphthalene)

| conformer | shape | ΔE (eV) |
| --- | --- | --- |
| 1 | C3-C4-O5-C6 -2°; C4-O5-C6-C7 100° | 0.000 |
| 2 | C3-C4-O5-C6 138°; C4-O5-C6-C7 -35° | 0.012 |
| 3 | C3-C4-O5-C6 -31°; C4-O5-C6-C7 -53° | 0.018 |
| 4 | C3-C4-O5-C6 159°; C4-O5-C6-C7 -70° | 0.018 |

### CC#Cc1ccc([C@H](CO)c2nnoc2OC)cc1

| conformer | shape | ΔE (eV) |
| --- | --- | --- |
| 1 | C6-C7-C8-C9 77°; C7-C8-C9-O10 173°; C8-C9-O10-H28 72°; C7-C8-C11-N12 126°; O14-C15-O16-C17 -3°; hydrogen bond O10-H···N12 2.21 Å | 0.000 |
| 2 | C6-C7-C8-C9 76°; C7-C8-C9-O10 59°; C8-C9-O10-H28 -63°; C7-C8-C11-N12 74°; O14-C15-O16-C17 1° | 0.032 |
| 3 | C6-C7-C8-C9 -97°; C7-C8-C9-O10 -64°; C8-C9-O10-H28 -72°; C7-C8-C11-N12 118°; O14-C15-O16-C17 -4°; hydrogen bond O10-H···N12 2.18 Å | 0.040 |
| 4 | C6-C7-C8-C9 26°; C7-C8-C9-O10 -67°; C8-C9-O10-H28 -56°; C7-C8-C11-N12 95°; O14-C15-O16-C17 2°; hydrogen bond O10-H···N12 2.07 Å | 0.083 |
| 5 | C6-C7-C8-C9 -159°; C7-C8-C9-O10 -66°; C8-C9-O10-H28 -54°; C7-C8-C11-N12 92°; O14-C15-O16-C17 4°; hydrogen bond O10-H···N12 2.08 Å | 0.084 |